**Geometry (computed, isolated molecules, Å, at the energy minimum)**

26
C8H15NO2
H -2.0087 1.6572 1.2180
H -2.9703 0.1872 1.1669
H -3.8618 1.8470 -0.3914
H -0.2035 -1.0271 3.2728
H -1.8691 -1.0914 2.6715
C -2.9650 1.2965 -0.6705
C -1.0288 0.0134 0.2933
H 1.9008 0.3555 0.1657
H -1.3954 1.6404 -1.6676
H 1.7683 0.9532 -1.4874
H 3.9916 -0.7452 0.6827
N -0.5832 -0.0759 -0.8916
C 4.0842 -0.9999 -0.3652
C 3.1356 -0.6661 -1.2388
H 0.7026 -1.7099 -0.4770
H -1.0863 0.4800 2.9701
C -0.9299 -0.5420 2.6295
H 3.2584 -0.9407 -2.2817
O -0.3663 -0.5776 1.3239
C 0.6438 -0.8284 -1.1175
C -2.2738 0.8017 0.5919
H 0.6345 -1.1620 -2.1550
H -3.2660 0.4364 -1.2747
H 4.9736 -1.5310 -0.6720
O -2.1580 2.1785 -1.4151
C 1.8727 0.0503 -0.8808

Structure: C=CCC/N=C(/CCO)OC

26
C8H15NO2
H -0.6331 2.5579 1.0501
C -0.4380 2.3658 -1.1324
C 2.1306 -0.3854 1.8240
C -0.3048 0.8487 -1.1954
O 1.3968 -1.3590 1.0813
H 0.5656 2.7940 -1.1827
H 1.4523 0.3081 2.3149
C 0.6053 -0.8682 0.0957
H -0.9957 2.7149 -2.0033
H 2.7020 -0.9499 2.5530
H 0.3963 -3.1340 1.6344
H -1.3015 0.3990 -1.1422
O -0.1209 -3.7061 1.0616
C 0.2517 -3.3755 -0.2611
N 0.5496 0.3778 -0.1152
H -0.2831 -4.0685 -0.9077
C -0.1320 -1.9549 -0.6428
H -2.7359 3.7820 1.0739
H -1.2020 -1.8166 -0.4726
H 0.1299 0.5656 -2.1594
H -2.7849 3.7578 -0.7724
H 1.3223 -3.5298 -0.4158
H 0.0355 -1.8067 -1.7126
H 2.7887 0.1759 1.1657
C -2.2738 3.4875 0.1429
C -1.1209 2.8199 0.1184

Structure: C=CCC/N=C(\CCO)OC

23
C7H13NOS
S 0.4068 0.8401 2.7477
C 1.0043 -1.3977 -1.7101
H -3.2687 0.9092 0.4191
H -2.3942 2.4455 0.5259
H 1.0048 0.4475 -2.8043
O -1.3326 0.7666 -0.0916
C 0.5004 0.0307 -1.9331
H -0.5735 0.0182 -2.1291
H 0.4029 -2.9731 1.3424
H 2.0808 -1.3735 -1.5360
C 0.3704 1.9183 1.2803
H 2.0181 -2.4063 0.6400
C -2.3346 1.3739 0.7166
C -0.0402 1.1622 0.0519
H 1.0797 -0.1534 2.1541
H 0.8256 -1.9651 -2.6270
H -0.3146 2.7263 1.5294
H -2.1568 1.1865 1.7738
C 0.3216 -2.0662 -0.5596
C 0.9448 -2.5033 0.5340
H 1.3559 2.3302 1.0964
N 0.8555 0.8532 -0.7893
H -0.7564 -2.1697 -0.6316

Structure: C=CCC/N=C(/CS)OC

34
C10H21NOSi
N 0.6383 1.9246 0.1915
H -1.0959 -0.0788 3.1611
H 1.5529 2.1029 3.4347
H -1.8703 0.6292 0.8625
H 0.5329 0.2307 -2.5842
H -3.1329 -1.7397 -2.5026
H -2.9826 1.0797 -0.4260
H -0.0732 -1.6127 3.0363
C 0.9436 1.6998 2.6206
C 0.9406 0.2064 2.7022
C -2.4608 0.2395 0.0339
C -2.3142 -1.0584 -2.7392
H 1.8024 -1.4167 -1.6830
H -0.0649 -2.7395 -1.1937
C 1.5202 2.2264 1.3057
H -3.2085 -0.4484 0.4311
C -0.6015 -2.1464 -0.4515
H 2.7715 -0.0539 -2.2984
H 3.4155 -1.1027 -1.0227
C -0.1310 -0.5347 2.9794
H -1.6767 -1.5488 -3.4764
C 2.5156 -0.6392 -1.4151
H 0.0876 -1.8910 0.3543
Si -1.3550 -0.6087 -1.1997
O 2.0263 0.1884 -0.3711
H -1.3850 -2.7798 -0.0316
C -0.0001 0.6118 -1.7138
H 2.5279 1.8283 1.1649
C 0.9209 0.9663 -0.5897
H -2.7453 -0.1717 -3.2060
H 1.8902 -0.2852 2.5160
H -0.5077 1.5292 -2.0113
H -0.0709 2.0809 2.7495
H 1.5903 3.3121 1.3724

Structure: C=CCC/N=C(/C[Si](C)(C)C)OC